Conformers, calculated (gas phase, atoms numbered as in the SMILES, hydrogens last, ±0.1 kcal/mol)

**COP(=O)(OC)c1ccc(C(F)(F)F)cc1**

conformer	shape	ΔE (kcal/mol)
1	C1-O2-P3-O4 43°; O2-P3-O5-C6 -74°; O2-P3-C7-C8 -52°; C9-C10-C11-F12 -34°	0.00
2	C1-O2-P3-O4 -49°; O2-P3-O5-C6 174°; O2-P3-C7-C8 52°; C9-C10-C11-F12 -92°	0.48
3	C1-O2-P3-O4 176°; O2-P3-O5-C6 169°; O2-P3-C7-C8 -99°; C9-C10-C11-F12 -87°	2.04
4	C1-O2-P3-O4 41°; O2-P3-O5-C6 -51°; O2-P3-C7-C8 18°; C9-C10-C11-F12 -163°	2.27

**COP(=O)(OC)c1ccc(N(C)C)cc1**

conformer	shape	ΔE (kcal/mol)
1	C1-O2-P3-O4 -48°; O2-P3-O5-C6 73°; O2-P3-C7-C8 -130°; C9-C10-N11-C12 -14°	0.00
2	C1-O2-P3-O4 -50°; O2-P3-O5-C6 -171°; O2-P3-C7-C8 -60°; C9-C10-N11-C12 -15°	0.03
3	C1-O2-P3-O4 -47°; O2-P3-O5-C6 71°; O2-P3-C7-C8 49°; C9-C10-N11-C12 -166°	0.03
4	C1-O2-P3-O4 51°; O2-P3-O5-C6 -175°; O2-P3-C7-C8 128°; C9-C10-N11-C12 14°	0.37

**COc1ccc(CC(=O)O)cc1**

conformer	shape	ΔE (kcal/mol)
1	C1-O2-C3-C4 -180°; C5-C6-C7-C8 -95°; C6-C7-C8-O9 -97°; C7-C8-O10-H20 -176°	0.00
2	C1-O2-C3-C4 -179°; C5-C6-C7-C8 72°; C6-C7-C8-O9 -96°; C7-C8-O10-H20 -177°	0.02
3	C1-O2-C3-C4 179°; C5-C6-C7-C8 -96°; C6-C7-C8-O9 -5°; C7-C8-O10-H20 179°	0.48

**COc1ccc(CC(C)=O)cc1**

conformer	shape	ΔE (kcal/mol)
1	C1-O2-C3-C4 179°; C5-C6-C7-C8 -112°; C6-C7-C8-C9 74°	0.00
2	C1-O2-C3-C4 179°; C5-C6-C7-C8 -106°; C6-C7-C8-C9 76°	0.04
3	C1-O2-C3-C4 179°; C5-C6-C7-C8 67°; C6-C7-C8-C9 51°	0.19
4	C1-O2-C3-C4 179°; C5-C6-C7-C8 -114°; C6-C7-C8-C9 164°	1.21
5	C1-O2-C3-C4 -179°; C5-C6-C7-C8 101°; C6-C7-C8-C9 -175°	1.29

**COc1ccc(NC(C)=O)cc1**

conformer	shape	ΔE (kcal/mol)
1	C1-O2-C3-C4 0°; C5-C6-N7-C8 3°; C6-N7-C8-C9 178°	0.00
2	C1-O2-C3-C4 -180°; C5-C6-N7-C8 -5°; C6-N7-C8-C9 -175°	0.32
3	C1-O2-C3-C4 -179°; C5-C6-N7-C8 -121°; C6-N7-C8-C9 0°	1.99
4	C1-O2-C3-C4 -180°; C5-C6-N7-C8 -179°; C6-N7-C8-C9 -1°	3.94
5	C1-O2-C3-C4 -179°; C5-C6-N7-C8 1°; C6-N7-C8-C9 -1°	4.06

**COc1ccc(OC(F)(F)F)cc1**

conformer	shape	ΔE (kcal/mol)
1	C1-O2-C3-C4 -2°; C5-C6-O7-C8 91°; C6-O7-C8-F9 -61°	0.00
2	C1-O2-C3-C4 -180°; C5-C6-O7-C8 -179°; C6-O7-C8-F9 -61°	0.96
3	C1-O2-C3-C4 -180°; C5-C6-O7-C8 0°; C6-O7-C8-F9 -180°	1.11